Geometry (calculated, gas phase, Å, at the energy minimum)

34
C13H16N2O2S
O 0.577 0.030 2.710
H 1.104 -1.129 -1.341
H 1.776 2.919 -1.311
C 1.225 1.311 0.009
O 1.307 -2.183 1.830
C 2.042 -0.923 -0.824
H 2.697 0.067 0.975
H 2.904 1.563 -2.842
H -4.874 1.127 0.487
S 0.743 -0.885 1.606
H -2.493 -3.140 -1.259
H 2.490 -1.869 -0.521
N 2.346 1.098 -2.140
C -1.084 -2.157 0.026
C -2.318 -2.282 -0.626
C -1.833 -0.114 1.029
C 1.771 -0.058 0.401
C -3.098 1.614 1.653
C -3.310 -1.328 -0.467
C -3.082 -0.232 0.372
C 2.181 1.964 -0.981
H 0.250 1.195 -0.468
H -1.134 1.259 2.438
H -0.321 -2.914 -0.090
H 3.941 -0.028 -1.284
C -3.869 0.891 0.787
H 1.109 1.938 0.892
N -1.866 1.017 1.792
C -0.825 -1.068 0.846
H -3.327 2.516 2.191
H -4.257 -1.437 -0.977
C 2.964 -0.169 -1.772
H 3.125 -0.756 -2.675
H 3.138 2.162 -0.472

Structure: O=S(=O)(c1cccc2cc[nH]c12)C1CCNCC1

24
C9H11NO3
C -1.889 -0.911 -2.226
C 0.596 -1.301 -1.518
H 0.803 -2.322 -1.829
C 0.700 0.518 1.753
H 1.317 -1.682 0.493
C 0.719 2.052 3.505
H 2.428 -0.703 -0.467
H 0.849 -0.637 -2.348
C -0.859 -1.086 -1.115
O 0.767 1.807 2.093
H -2.025 -1.842 -2.773
H 0.781 3.128 3.614
C -0.807 0.123 -0.185
C -1.484 0.127 -3.175
H -0.213 1.674 3.915
H -2.847 -0.627 -1.790
H -1.183 -1.919 -0.482
C 0.647 0.338 0.259
O 0.653 -0.391 2.543
H 1.554 1.563 4.000
H 0.986 1.252 -0.231
O -1.752 0.793 0.135
N -1.119 0.941 -3.910
C 1.379 -0.898 -0.262

Structure: COC(=O)[C@H]1CC[C@H](CC#N)C1=O

29
C9H16O2S2
C 0.138 -0.935 -0.448
H -0.985 -2.402 -2.684
H 2.279 0.088 2.087
H -2.555 -2.947 -2.078
H -2.471 1.896 2.463
H 0.858 -1.376 -1.142
O -1.477 1.250 0.832
H 4.075 0.103 0.427
O -2.558 1.183 -1.133
H 1.038 -1.866 1.245
H -0.512 0.257 -2.110
C 1.998 0.048 1.030
H 3.409 -1.525 0.570
C 0.763 -0.853 0.944
H -3.498 1.064 1.260
H 0.009 -0.499 1.648
S 1.059 1.620 -1.077
C -2.683 1.768 1.408
C 3.187 -0.506 0.254
H 2.537 2.115 0.660
H 2.998 -0.513 -0.819
C 1.652 1.478 0.626
S -1.268 -2.077 -0.311
H -2.281 -1.217 -2.336
H 0.902 1.895 1.295
C -1.816 -2.151 -2.027
C -0.291 0.407 -1.055
H -2.941 2.718 0.948
C -1.567 0.979 -0.477

Structure: COC(=O)[C@H]1SC[C@H](C)C[C@H]1SC

29
C9H16O2S2
C -0.875 1.406 1.312
S 2.084 0.587 0.844
C 2.431 2.262 0.268
H -0.519 -0.688 1.381
H -1.387 -2.561 -0.272
S -2.071 -0.266 -0.399
C 0.666 0.145 -0.220
O -0.740 2.489 0.798
H -0.538 -3.368 -3.144
C 0.947 -1.194 -0.898
H 1.878 -1.106 -1.460
H 1.165 -2.925 -3.006
H -2.272 -2.171 -1.748
H 3.255 2.629 0.876
C -1.625 2.428 3.265
H 0.559 0.938 -0.961
H -0.308 -0.945 -2.615
O -1.316 1.220 2.559
H 0.368 -3.780 -1.686
H 2.739 2.251 -0.774
C 0.230 -3.017 -2.454
H -2.420 2.967 2.758
H 1.124 -1.948 -0.123
H -1.942 2.112 4.252
C -0.605 0.090 0.621
H 1.562 2.899 0.401
C -1.482 -1.829 -1.078
C -0.163 -1.687 -1.824
H -0.744 3.061 3.326

Structure: COC(=O)[C@H]1SC[C@H](C)C[C@@H]1SC

35
C15H18N2
C -1.510 3.660 -1.109
H -0.462 -1.491 -1.410
C 0.546 -1.336 -1.050
C 1.615 -1.866 -1.755
H 1.438 -2.425 -2.665
H 4.137 -0.850 0.259
C -2.621 -0.330 1.770
H -0.360 4.635 0.418
C -0.383 2.506 0.680
H 0.231 2.534 1.571
H -2.303 -0.050 2.787
C -1.630 1.256 -0.946
H -0.345 -2.664 1.118
N 3.997 -2.274 -1.983
C -0.832 1.280 0.198
C 2.925 -1.690 -1.301
H -0.738 -1.958 2.698
C 2.051 -0.463 0.587
H -2.988 0.561 1.269
H -1.775 4.578 -1.613
H -1.981 -2.822 1.771
C 3.131 -0.984 -0.117
H 3.829 -2.416 -2.965
C -1.122 -2.158 1.685
C 0.746 -0.626 0.134
H -0.042 0.268 1.892
H -2.593 2.406 -2.475
H -3.438 -1.044 1.853
C -0.412 -0.005 0.887
H 4.879 -1.812 -1.831
H -2.000 0.308 -1.311
C -1.968 2.437 -1.593
N -1.536 -0.935 1.011
H 2.232 0.079 1.506
C -0.716 3.691 0.030

Structure: CN(C)[C@H](c1ccccc1)c1ccc(N)cc1

31
C12H16O3
H 1.624 -0.227 -0.663
H -0.468 1.985 -0.344
H 4.064 -2.785 2.089
H -2.071 0.336 0.757
H 0.004 -1.897 0.463
C 3.437 -1.963 2.381
H -3.499 2.431 -3.241
H 1.898 1.334 0.089
C -2.128 0.810 -3.120
C -3.364 1.446 -3.683
C 3.400 -1.161 3.470
H 0.233 0.807 1.838
C -1.085 0.099 -1.117
H 0.331 1.530 -1.852
H 1.983 0.542 3.899
H -0.688 -0.696 -1.750
O -1.171 0.461 -3.763
C 0.659 -0.008 1.245
H -2.347 -1.227 -0.002
C 1.783 -0.564 2.043
C 1.142 0.569 -0.091
O 2.460 -1.617 1.498
H -3.270 1.530 -4.759
H -4.236 0.848 -3.426
O -2.226 0.677 -1.786
C 2.318 -0.247 3.249
H -0.798 -1.436 1.954
H 4.055 -1.211 4.321
C -0.017 1.152 -0.892
C -1.589 -0.468 0.194
C -0.435 -1.052 1.001

Structure: CC(=O)O[C@@H]1CC[C@@H](c2ccco2)CC1